Calculated positions (Å), relaxed molecules. Atoms in the order of the SMILES, hydrogens last

C=CC[C@@H]1CC[C@@H](c2ccc(N)cc2)C1:

Bonds of each atom but hydrogen, with their lengths:
C1: C2 1.333, H16 1.083, H17 1.080
C2: C1 1.333, C3 1.496, H18 1.085
C3: C2 1.496, C4 1.525, H19 1.094, H20 1.093
C4: C3 1.525, C5 1.529, C15 1.541, H21 1.095
C5: C4 1.529, C6 1.523, H22 1.090, H23 1.095
C6: C5 1.523, C7 1.540, H24 1.092, H25 1.090
C7: C6 1.540, C8 1.505, C15 1.553, H26 1.092
C8: C7 1.505, C9 1.396, C14 1.391
C9: C8 1.396, C10 1.386, H27 1.083
C10: C9 1.386, C11 1.397, H28 1.083
C11: C10 1.397, N12 1.400, C13 1.393
N12: C11 1.400, H29 1.006, H30 1.008
C13: C11 1.393, C14 1.391, H31 1.082
C14: C8 1.391, C13 1.391, H32 1.084
C15: C4 1.541, C7 1.553, H33 1.093, H34 1.089

Double bond: C1=C2
Aromatic bonds: C8:C9, C8:C14, C9:C10, C10:C11, C11:C13, C13:C14

atom x y z
C1 -4.149 -1.875 1.372
C2 -3.657 -0.663 1.627
C3 -3.463 0.410 0.603
C4 -2.004 0.829 0.460
C5 -1.775 1.955 -0.549
C6 -0.277 1.873 -0.811
C7 -0.017 0.362 -0.953
C8 1.405 -0.046 -0.676
C9 1.973 0.126 0.588
C10 3.283 -0.244 0.851
C11 4.078 -0.801 -0.153
N12 5.380 -1.232 0.126
C13 3.522 -0.980 -1.418
C14 2.206 -0.605 -1.667
C15 -1.075 -0.299 -0.028
H16 -4.458 -2.152 0.372
H17 -4.258 -2.617 2.149
H18 -3.355 -0.422 2.641
H19 -3.832 0.059 -0.365
H20 -4.057 1.286 0.877
H21 -1.648 1.179 1.435
H22 -2.105 2.927 -0.181
H23 -2.329 1.739 -1.468
H24 0.268 2.261 0.052
H25 0.053 2.432 -1.687
H26 -0.242 0.084 -1.985
H27 1.381 0.554 1.388
H28 3.696 -0.105 1.843
H29 5.981 -1.259 -0.680
H30 5.820 -0.732 0.882
H31 4.118 -1.420 -2.207
H32 1.794 -0.754 -2.658
H33 -1.650 -1.045 -0.582
H34 -0.607 -0.826 0.802

COc1ccc(CCCOC(C)=O)cc1:

Bonds of each atom but hydrogen, with their lengths:
C1: O2 1.413, H16 1.092, H17 1.091, H18 1.084
O2: C1 1.413, C3 1.360
C3: O2 1.360, C4 1.389, C15 1.397
C4: C3 1.389, C5 1.396, H19 1.079
C5: C4 1.396, C6 1.389, H20 1.083
C6: C5 1.389, C7 1.503, C14 1.399
C7: C6 1.503, C8 1.532, H21 1.090, H22 1.091
C8: C7 1.532, C9 1.510, H23 1.091, H24 1.092
C9: C8 1.510, O10 1.440, H25 1.089, H26 1.088
O10: C9 1.440, C11 1.344
C11: O10 1.344, C12 1.500, O13 1.205
C12: C11 1.500, H27 1.083, H28 1.088, H29 1.089
O13: C11 1.205
C14: C6 1.399, C15 1.382, H30 1.083
C15: C3 1.397, C14 1.382, H31 1.081

Double bond: C11=O13
Aromatic bonds: C3:C4, C3:C15, C4:C5, C5:C6, C6:C14, C14:C15

atom x y z
C1 -3.264 0.704 3.434
O2 -3.630 0.258 2.144
C3 -2.689 0.369 1.168
C4 -1.410 0.877 1.359
C5 -0.529 0.941 0.278
C6 -0.894 0.510 -0.991
C7 0.078 0.532 -2.137
C8 0.688 -0.845 -2.418
C9 1.468 -1.405 -1.253
O10 2.553 -0.498 -0.982
C11 3.367 -0.871 0.020
C12 4.467 0.129 0.223
O13 3.216 -1.881 0.659
C14 -2.188 0.004 -1.158
C15 -3.077 -0.066 -0.102
H16 -3.002 1.764 3.425
H17 -2.425 0.128 3.828
H18 -4.135 0.552 4.062
H19 -1.084 1.219 2.329
H20 0.467 1.336 0.436
H21 0.879 1.240 -1.926
H22 -0.427 0.879 -3.040
H23 1.339 -0.786 -3.292
H24 -0.107 -1.556 -2.653
H25 0.853 -1.491 -0.358
H26 1.880 -2.387 -1.478
H27 5.119 -0.210 1.019
H28 4.039 1.097 0.476
H29 5.030 0.248 -0.701
H30 -2.503 -0.336 -2.137
H31 -4.078 -0.452 -0.234

CC(=O)CC[C@@H](Br)C(F)F:

Bonds of each atom but hydrogen, with their lengths:
C1: C2 1.505, H11 1.089, H12 1.091, H13 1.086
C2: C1 1.505, O3 1.213, C4 1.513
O3: C2 1.213
C4: C2 1.513, C5 1.517, H14 1.093, H15 1.094
C5: C4 1.517, C6 1.517, H16 1.091, H17 1.090
C6: C5 1.517, Br7 1.952, C8 1.514, H18 1.086
Br7: C6 1.952
C8: C6 1.514, F9 1.358, F10 1.355, H19 1.088
F9: C8 1.358
F10: C8 1.355

Double bond: C2=O3

atom x y z
C1 0.635 1.392 2.653
C2 -0.077 0.990 1.389
O3 -0.607 1.804 0.663
C4 -0.089 -0.489 1.071
C5 -0.618 -0.825 -0.311
C6 0.205 -0.247 -1.447
Br7 2.054 -0.871 -1.395
C8 -0.346 -0.605 -2.811
F9 -1.568 -0.028 -2.946
F10 -0.524 -1.943 -2.930
H11 0.328 0.762 3.487
H12 1.707 1.247 2.514
H13 0.437 2.436 2.875
H14 0.919 -0.885 1.216
H15 -0.709 -0.975 1.830
H16 -1.625 -0.420 -0.423
H17 -0.676 -1.907 -0.428
H18 0.264 0.835 -1.380
H19 0.289 -0.270 -3.629

COc1ccc(/C=C/C(=O)OCC(F)(F)F)cc1:

Bonds of each atom but hydrogen, with their lengths:
C1: O2 1.416, H19 1.090, H20 1.090, H21 1.084
O2: C1 1.416, C3 1.355
C3: O2 1.355, C4 1.401, C18 1.391
C4: C3 1.401, C5 1.378, H22 1.079
C5: C4 1.378, C6 1.405, H23 1.081
C6: C5 1.405, C7 1.456, C17 1.393
C7: C6 1.456, C8 1.341, H24 1.084
C8: C7 1.341, C9 1.468, H25 1.080
C9: C8 1.468, O10 1.205, O11 1.357
O10: C9 1.205
O11: C9 1.357, C12 1.416
C12: O11 1.416, C13 1.507, H26 1.088, H27 1.088
C13: C12 1.507, F14 1.333, F15 1.337, F16 1.332
F14: C13 1.333
F15: C13 1.337
F16: C13 1.332
C17: C6 1.393, C18 1.392, H28 1.083
C18: C3 1.391, C17 1.392, H29 1.078

Double bonds: C7=C8, C9=O10
Aromatic bonds: C3:C4, C3:C18, C4:C5, C5:C6, C6:C17, C17:C18

atom x y z
C1 2.084 -5.646 -0.551
O2 1.107 -4.822 -1.161
C3 0.984 -3.559 -0.687
C4 0.012 -2.770 -1.316
C5 -0.193 -1.469 -0.910
C6 0.562 -0.909 0.134
C7 0.382 0.458 0.603
C8 -0.497 1.359 0.140
C9 -0.539 2.699 0.737
O10 0.148 3.115 1.636
O11 -1.486 3.462 0.135
C12 -1.578 4.774 0.659
C13 -2.664 5.480 -0.112
F14 -2.394 5.542 -1.416
F15 -2.780 6.732 0.343
F16 -3.847 4.883 0.028
C17 1.524 -1.710 0.745
C18 1.744 -3.026 0.349
H19 1.867 -5.793 0.507
H20 3.081 -5.220 -0.663
H21 2.034 -6.598 -1.068
H22 -0.564 -3.205 -2.118
H23 -0.949 -0.879 -1.409
H24 1.028 0.779 1.412
H25 -1.193 1.158 -0.661
H26 -1.843 4.761 1.714
H27 -0.643 5.315 0.531
H28 2.116 -1.297 1.553
H29 2.498 -3.612 0.849

C=C(/C=C/OC)[C@@H]1CO1:

Bonds of each atom but hydrogen, with their lengths:
C1: C2 1.340, H10 1.079, H11 1.081
C2: C1 1.340, C3 1.459, C7 1.488
C3: C2 1.459, C4 1.341, H12 1.081
C4: C3 1.341, O5 1.352, H13 1.081
O5: C4 1.352, C6 1.416
C6: O5 1.416, H14 1.085, H15 1.090, H16 1.091
C7: C2 1.488, C8 1.467, O9 1.423, H17 1.085
C8: C7 1.467, O9 1.428, H18 1.082, H19 1.084
O9: C7 1.423, C8 1.428

Double bonds: C1=C2, C3=C4

atom x y z
C1 1.404 -1.838 -0.428
C2 0.537 -0.823 -0.541
C3 0.502 0.274 0.421
C4 -0.442 1.227 0.407
O5 -0.566 2.273 1.254
C6 0.423 2.375 2.262
C7 -0.432 -0.785 -1.669
C8 -1.649 -1.604 -1.654
O9 -0.535 -1.952 -2.477
H10 1.413 -2.637 -1.153
H11 2.105 -1.873 0.394
H12 1.276 0.277 1.175
H13 -1.238 1.242 -0.324
H14 0.173 3.256 2.843
H15 1.414 2.490 1.822
H16 0.413 1.494 2.905
H17 -0.460 0.140 -2.236
H18 -1.811 -2.263 -0.811
H19 -2.530 -1.274 -2.192

CC(C)(C)/C=C/C=O:

Bonds of each atom but hydrogen, with their lengths:
C1: C2 1.532, H9 1.090, H10 1.090, H11 1.090
C2: C1 1.532, C3 1.532, C4 1.524, C5 1.502
C3: C2 1.532, H12 1.091, H13 1.089, H14 1.091
C4: C2 1.524, H15 1.090, H16 1.089, H17 1.090
C5: C2 1.502, C6 1.337, H18 1.089
C6: C5 1.337, C7 1.466, H19 1.082
C7: C6 1.466, O8 1.211, H20 1.107
O8: C7 1.211

Double bonds: C5=C6, C7=O8

atom x y z
C1 0.176 -0.855 -1.720
C2 0.453 -0.421 -0.277
C3 0.843 -1.650 0.550
C4 1.589 0.595 -0.254
C5 -0.821 0.137 0.291
C6 -1.030 1.367 0.772
C7 -2.352 1.736 1.287
O8 -2.630 2.824 1.741
H9 1.069 -1.308 -2.151
H10 -0.631 -1.587 -1.760
H11 -0.107 -0.001 -2.335
H12 0.047 -2.396 0.542
H13 1.042 -1.376 1.585
H14 1.742 -2.109 0.137
H15 1.341 1.478 -0.843
H16 2.488 0.149 -0.677
H17 1.815 0.912 0.764
H18 -1.660 -0.557 0.304
H19 -0.263 2.129 0.803
H20 -3.112 0.933 1.238

C#CCC/C(=N/C)C(F)F:

Bonds of each atom but hydrogen, with their lengths:
C1: C2 1.206, H11 1.061
C2: C1 1.206, C3 1.461
C3: C2 1.461, C4 1.524, H12 1.091, H13 1.090
C4: C3 1.524, C5 1.501, H14 1.091, H15 1.092
C5: C4 1.501, N6 1.268, C8 1.519
N6: C5 1.268, C7 1.461
C7: N6 1.461, H16 1.086, H17 1.092, H18 1.089
C8: C5 1.519, F9 1.354, F10 1.362, H19 1.088
F9: C8 1.354
F10: C8 1.362

Double bond: C5=N6
Triple bond: C1#C2

atom x y z
C1 2.314 -1.872 -3.039
C2 1.529 -1.646 -2.152
C3 0.592 -1.340 -1.074
C4 0.695 0.120 -0.651
C5 -0.247 0.468 0.465
N6 -0.971 -0.419 1.011
C7 -1.894 -0.041 2.078
C8 -0.292 1.931 0.871
F9 0.862 2.555 0.537
F10 -1.298 2.554 0.197
H11 3.002 -2.083 -3.818
H12 -0.427 -1.562 -1.393
H13 0.789 -1.986 -0.219
H14 1.716 0.350 -0.343
H15 0.490 0.777 -1.499
H16 -2.559 -0.878 2.267
H17 -1.348 0.164 3.001
H18 -2.499 0.829 1.825
H19 -0.457 2.078 1.936

C#C[C@@H](N)C(=O)NC[N+](=O)[O-]:

Bonds of each atom but hydrogen, with their lengths:
C1: C2 1.203, H12 1.062
C2: C1 1.203, C3 1.462
C3: C2 1.462, N4 1.464, C5 1.535, H13 1.092
N4: C3 1.464, H14 1.011, H15 1.010
C5: C3 1.535, O6 1.210, N7 1.366
O6: C5 1.210
N7: C5 1.366, C8 1.404, H16 1.008
C8: N7 1.404, N9 1.530, H17 1.084, H18 1.085
N9: C8 1.530, O10 1.218, O11 1.216
O10: N9 1.218
O11: N9 1.216

Double bonds: C5=O6, N9=O10
Triple bond: C1#C2

atom x y z
C1 2.831 0.631 2.064
C2 1.828 0.061 1.722
C3 0.597 -0.616 1.316
N4 -0.555 0.005 1.973
C5 0.461 -0.524 -0.210
O6 0.990 -1.318 -0.954
N7 -0.278 0.543 -0.635
C8 -0.642 0.633 -1.988
N9 -1.841 -0.253 -2.330
O10 -2.170 -0.240 -3.503
O11 -2.377 -0.882 -1.438
H12 3.721 1.129 2.359
H13 0.704 -1.682 1.527
H14 -1.334 -0.640 1.989
H15 -0.323 0.234 2.929
H16 -0.811 1.012 0.081
H17 -0.952 1.633 -2.270
H18 0.153 0.273 -2.633